Computed heats of reaction (gas phase, 298.15 K, ±3 kJ/mol)

reaction                                                             type                                                            heat of reaction (kJ/mol)  Gibbs energy of reaction (kJ/mol)
CN(C)c1ccnc(O)c1[N+](=O)[O-] + O = CN(C)c1ccnc(O)c1 + O[N+](=O)[O-]  reverse of the nitration of the aromatic ring with nitric acid  91.3                       80.0
O=C(OCCl)c1ccnc(O)c1 + Cl = COC(=O)c1ccnc(O)c1 + ClCl                reverse of the chlorination of a saturated carbon               110.0                      108.1
COc1cc(O)ncc1[N+](=O)[O-] + O = COc1ccnc(O)c1 + O[N+](=O)[O-]        reverse of the nitration of the aromatic ring with nitric acid  98.7                       93.4
CP(C)c1ccnc(O)c1Cl + Cl = CP(C)c1ccnc(O)c1 + ClCl                    reverse of the chlorination of the aromatic ring                112.7                      109.3
Oc1cc(SCCl)ccn1 + Cl = CSc1ccnc(O)c1 + ClCl                          reverse of the chlorination of a saturated carbon               99.5                       97.6
Cc1ccc(-c2ccnc(O)c2Cl)cc1 + Cl = Cc1ccc(-c2ccnc(O)c2)cc1 + ClCl      reverse of the chlorination of the aromatic ring                105.3                      102.7